Reaction thermochemistry, calculated (isolated molecules, 298.15 K, from a machine-learned potential, ±0.8 kcal/mol)

reaction                                                                             ΔH (kcal/mol)  Gibbs energy of reaction (kcal/mol)
O=[N+]([O-])C1CCCCC1[N+](=O)[O-] + ClCl → O=[N+]([O-])C1CCCC(Cl)C1[N+](=O)[O-] + Cl  -28.4          -27.9
O=[N+]([O-])C1CCCCC1[N+](=O)[O-] + ClCl → O=[N+]([O-])C1CCC(Cl)CC1[N+](=O)[O-] + Cl  -29.9          -29.6
O=[N+]([O-])C1CCCCC1[N+](=O)[O-] + 3 [H][H] → NC1CCCCC1[N+](=O)[O-] + 2 O            -106.3         -103.3